## Computed geometry and vibrations of CC(=O)O[C@H](O)[C@H](O)CC1CCC1, C9H16O4 (isolated molecules, Å, at the energy minimum)

Frequencies (harmonic, cm-1): 36, 50, 62, 71, 103, 113, 133, 162, 173, 234, 280, 309, 360, 381, 408, 414, 525, 545, 569, 623, 665, 686, 735, 770, 816, 882, 889, 899, 936, 953, 960, 972, 1007, 1038, 1050, 1056, 1076, 1104, 1126, 1148, 1178, 1188, 1216, 1251, 1261, 1262, 1271, 1284, 1291, 1298, 1307, 1340, 1377, 1395, 1406, 1424, 1448, 1472, 1479, 1481, 1486, 1488, 1489, 1515, 1777, 2998, 3019, 3056, 3058, 3060, 3066, 3070, 3086, 3099, 3109, 3113, 3131, 3144, 3184, 3772, 3810
Zero-point energy: 156.5 kcal/mol
Entropy at 298.15 K (vibrations below 60 cm^-1 counted as 60): 500.2 J/(mol K)
Rotational constants (GHz): 1.529, 0.367, 0.335

29
C9H16O4
H 1.5024 2.7797 -1.6854
H -1.4363 -3.4027 -2.2365
O 0.8289 -2.2841 1.8953
C -0.3156 2.1457 0.2491
H -1.4029 -4.9593 -1.3851
H 1.8940 2.3055 0.7313
H 1.1654 0.2514 1.5430
C 1.0226 2.9001 0.4577
H -1.0412 2.2320 1.0550
H -0.6043 -0.7892 2.6936
C 0.6058 -1.5877 0.7157
H 0.9181 3.7140 1.1729
C 0.2565 -0.1604 1.0870
H 1.4775 -1.6245 0.0589
H 1.1896 4.4448 -1.1847
H -1.0682 0.2832 -0.5170
C -0.5686 3.0353 -0.9923
O -0.8067 -0.1362 2.0171
H 0.6309 0.5781 -0.8825
C -1.4705 -3.8848 -1.2607
H -1.1931 3.8941 -0.7523
O -0.5022 -2.1455 -0.0140
H -0.9721 2.5406 -1.8753
C -0.1376 0.6800 -0.1088
C -0.3139 -3.4016 -0.4433
H 1.1348 -3.1625 1.6411
O 0.6812 -4.0439 -0.1952
C 0.9320 3.4046 -1.0005
H -2.4066 -3.6066 -0.7843